## Calculated acidities of OB(O)C1=CC1 (gas phase, 298.15 K, ±1.8 kJ/mol)

ion formed,atom,deprotonation enthalpy (kJ/mol)
[O-]B(O)C1=CC1,O,1482